## Computed electron affinities of radicals (isolated molecules, 298.15 K, ±0.5 kcal/mol)

radical: anion | electron affinity (kcal/mol)
- CCOC(=O)NCC[NH]: CCOC(=O)NCC[NH-] | 31.1
- CCOC(=O)N[CH]C(=O)O: CCOC(=O)N[CH-]C(=O)O | 38.3
- CCNC(=O)O[CH]S(C)(=O)=O: CCNC(=O)O[CH-]S(C)(=O)=O | 46.8
- CCOC(=O)NCC[O]: CCOC(=O)NCC[O-] | 55.9
- [CH2]S(=O)(=O)COC(=O)NCC: [CH2-]S(=O)(=O)COC(=O)NCC | 56.7
- CCOC(=O)[N]C: CCOC(=O)[N-]C | 59.2
- CCOC(=O)[N]CCN: CCOC(=O)[N-]CCN | 63.0
- CCOC(=O)[N]CCO: CCOC(=O)[N-]CCO | 68.5
- CC[N]C(=O)OCO: CC[N-]C(=O)OCO | 69.2
- CCNC(=O)OC[O]: CCNC(=O)OC[O-] | 69.8
- CC[N]C(=O)OCCl: CC[N-]C(=O)OCCl | 70.6
- CCOC(=O)[N]CF: CCOC(=O)[N-]CF | 71.2
- CCOC(=O)[N]CC(F)(F)F: CCOC(=O)[N-]CC(F)(F)F | 74.3
- CC[N]C(=O)OC[N+](=O)[O-]: CC[N-]C(=O)OC[N+](=O)[O-] | 75.1
- CC[N]C(=O)OCS(C)(=O)=O: CC[N-]C(=O)OCS(C)(=O)=O | 78.0
- CCOC(=O)[N]CC(=O)O: CCOC(=O)[N-]CC(=O)O | 82.0
- CCOC(=O)NCC([O])=O: CCOC(=O)NCC(=O)[O-] | 92.1